**Enthalpies of isomers (computed, isolated molecules, 298.15 K)**

C7H15BN2O3 (±0.01 eV)

| isomer | enthalpy above the lowest of these (eV) |
| --- | --- |
| CC(=O)N[C@@H]1CC[C@@H](B(O)O)NC1 | 0.000 |
| CC(=O)N[C@@H]1CC[C@H](B(O)O)NC1 | 0.022 |

C8H12O3 (±0.009 eV)

| isomer | enthalpy above the lowest of these (eV) |
| --- | --- |
| C=C[C@@H](O/C=C/CC)C(=O)O | 0.000 |
| C=C[C@@H](O/C=C\CC)C(=O)O | 0.002 |

C10H13N3O2 (±0.03 eV)

| isomer | enthalpy above the lowest of these (eV) |
| --- | --- |
| CC(=O)NCC(=O)Nc1cccc(N)c1 | 0.000 |
| CC(=O)NCNc1cccc(C(N)=O)c1 | 0.019 |
| CC(=O)Nc1cccc(NCC(N)=O)c1 | 0.101 |
| NCc1cccc(NC(=O)CC(N)=O)c1 | 0.106 |
| CC(=O)Nc1cccc(NC(=O)CN)c1 | 0.166 |